## Calculated bond dissociation enthalpy by substituent (gas phase, 298.15 K, machine-learned potential, ±0.5 kcal/mol)

substituent: molecule, product, bond dissociation enthalpy (kcal/mol)
H: COC(=O)CCCN, COC(=O)CCC[NH] + [H], 99.5
2-hydroxyethyl: COC(=O)CC(CN)CCO, COC(=O)CC(C[NH])CCO + [H], 99.9
isopropenyl: C=C(C)C(CN)CC(=O)OC, C=C(C)C(C[NH])CC(=O)OC + [H], 100.1
methylthio: COC(=O)CC(CN)SC, COC(=O)CC(C[NH])SC + [H], 100.7
hydroxy: COC(=O)CC(O)CN, COC(=O)CC(O)C[NH] + [H], 100.9
formyl: COC(=O)CC(C=O)CN, COC(=O)CC(C=O)C[NH] + [H], 100.9
dihydroxyboryl: COC(=O)CC(CN)B(O)O, COC(=O)CC(C[NH])B(O)O + [H], 101.0
bromo: COC(=O)CC(Br)CN, COC(=O)CC(Br)C[NH] + [H], 101.1

carboxy: NC(=O)CC(=O)C(=O)O, N[C]=O + [CH2]C(=O)C(=O)O, 78.3
acetyl: CC(=O)C(=O)CC(N)=O, [CH2]C(=O)C(C)=O + N[C]=O, 79.8
H: NC(=O)CC=O, N[C]=O + [CH2]C=O, 80.5
trimethylsilyl: C[Si](C)(C)C(=O)CC(N)=O, [CH2]C(=O)[Si](C)(C)C + N[C]=O, 81.2
vinyl: C=CC(=O)CC(N)=O, [CH2]C(=O)C=C + N[C]=O, 82.5
benzyl: NC(=O)CC(=O)Cc1ccccc1, N[C]=O + [CH2]C(=O)Cc1ccccc1, 82.6
aminomethyl: NCC(=O)CC(N)=O, [CH2]C(=O)CN + N[C]=O, 82.6
methylthio: CSC(=O)CC(N)=O, [CH2]C(=O)SC + N[C]=O, 82.9
amino: NC(=O)CC(N)=O, N[C]=O + [CH2]C(N)=O, 86.0
dimethylamino: CN(C)C(=O)CC(N)=O, [CH2]C(=O)N(C)C + N[C]=O, 86.3

dimethylamino: CN(C)c1nc(F)cs1, CN(C)c1nc(F)[c]s1 + [H], 116.1
amino: Nc1nc(F)cs1, Nc1nc(F)[c]s1 + [H], 118.6
aminomethyl: NCc1nc(F)cs1, NCc1nc(F)[c]s1 + [H], 119.4
tert-butyl: CC(C)(C)c1nc(F)cs1, CC(C)(C)c1nc(F)[c]s1 + [H], 120.4
acetyl: CC(=O)c1nc(F)cs1, CC(=O)c1nc(F)[c]s1 + [H], 120.5
benzyl: Fc1csc(Cc2ccccc2)n1, Fc1[c]sc(Cc2ccccc2)n1 + [H], 120.5
formyl: O=Cc1nc(F)cs1, O=Cc1nc(F)[c]s1 + [H], 120.5
ethynyl: C#Cc1nc(F)cs1, C#Cc1nc(F)[c]s1 + [H], 120.5
vinyl: C=Cc1nc(F)cs1, C=Cc1nc(F)[c]s1 + [H], 120.6
methoxycarbonyl: COC(=O)c1nc(F)cs1, COC(=O)c1nc(F)[c]s1 + [H], 120.6
bromo: Fc1csc(Br)n1, Fc1[c]sc(Br)n1 + [H], 120.6
acetoxy: CC(=O)Oc1nc(F)cs1, CC(=O)Oc1nc(F)[c]s1 + [H], 120.6
nitro: O=[N+]([O-])c1nc(F)cs1, O=[N+]([O-])c1nc(F)[c]s1 + [H], 120.6
chloro: Fc1csc(Cl)n1, Fc1[c]sc(Cl)n1 + [H], 120.7
acetamido: CC(=O)Nc1nc(F)cs1, CC(=O)Nc1nc(F)[c]s1 + [H], 120.7
ethyl: CCc1nc(F)cs1, CCc1nc(F)[c]s1 + [H], 120.7
isopropyl: CC(C)c1nc(F)cs1, CC(C)c1nc(F)[c]s1 + [H], 120.7
phenyl: Fc1csc(-c2ccccc2)n1, Fc1[c]sc(-c2ccccc2)n1 + [H], 120.7
cyclopropyl: Fc1csc(C2CC2)n1, Fc1[c]sc(C2CC2)n1 + [H], 120.8
carbamoyl: NC(=O)c1nc(F)cs1, NC(=O)c1nc(F)[c]s1 + [H], 120.8
methylthio: CSc1nc(F)cs1, CSc1nc(F)[c]s1 + [H], 120.8
H: Fc1cscn1, Fc1[c]scn1 + [H], 120.9
hydroxymethyl: OCc1nc(F)cs1, OCc1nc(F)[c]s1 + [H], 120.9
mercapto: Fc1csc(S)n1, Fc1[c]sc(S)n1 + [H], 121.0
methoxy: COc1nc(F)cs1, COc1nc(F)[c]s1 + [H], 121.0
methylsulfonyl: CS(=O)(=O)c1nc(F)cs1, CS(=O)(=O)c1nc(F)[c]s1 + [H], 121.0
fluoro: Fc1csc(F)n1, Fc1[c]sc(F)n1 + [H], 121.1
carboxy: O=C(O)c1nc(F)cs1, O=C(O)c1nc(F)[c]s1 + [H], 121.1
trifluoromethyl: Fc1csc(C(F)(F)F)n1, Fc1[c]sc(C(F)(F)F)n1 + [H], 121.1
cyano: N#Cc1nc(F)cs1, N#Cc1nc(F)[c]s1 + [H], 121.1
hydroxy: Oc1nc(F)cs1, Oc1nc(F)[c]s1 + [H], 121.1